## Electron affinities of radicals, computed (gas phase, 298.15 K, machine-learned potential, ±2 kJ/mol)

{"radical": "CCC([O])(Cc1ccc(Cl)cc1)OC", "anion": "CCC([O-])(Cc1ccc(Cl)cc1)OC", "electron_affinity_kj_per_mol": 274.6}
{"radical": "CCCC(O)([S])OC", "anion": "CCCC(O)([S-])OC", "electron_affinity_kj_per_mol": 262.9}
{"radical": "CCCC([O])([SiH3])OC", "anion": "CCCC([O-])([SiH3])OC", "electron_affinity_kj_per_mol": 210.5}
{"radical": "COC(=O)C(C)([O])OC", "anion": "COC(=O)C(C)([O-])OC", "electron_affinity_kj_per_mol": 268.9}
{"radical": "COC(=O)C([O])(Cc1ccco1)OC", "anion": "COC(=O)C([O-])(Cc1ccco1)OC", "electron_affinity_kj_per_mol": 289.4}
{"radical": "COC(=O)[CH]C(O)(C=O)OC", "anion": "COC(=O)[CH-]C(O)(C=O)OC", "electron_affinity_kj_per_mol": 249.3}
{"radical": "COC(=O)CC([O])(C=O)OC", "anion": "COC(=O)CC([O-])(C=O)OC", "electron_affinity_kj_per_mol": 302.1}
{"radical": "COC(C)(C)[O]", "anion": "COC(C)(C)[O-]", "electron_affinity_kj_per_mol": 228.5}
{"radical": "COC(C)([O])C#N", "anion": "COC(C)([O-])C#N", "electron_affinity_kj_per_mol": 327.8}
{"radical": "COC(C)([O])C(C)(C)C", "anion": "COC(C)([O-])C(C)(C)C", "electron_affinity_kj_per_mol": 241.6}